# Electron affinities of radicals (calculated, gas phase, 298.15 K, ±3 kJ/mol)

radical: anion | electron affinity (kJ/mol)
[NH]C(=O)c1cccc(C(=O)CC2CC2)c1: [NH-]C(=O)c1cccc(C(=O)CC2CC2)c1 | 321.4
NC(=O)c1cccc(C(=O)[CH]C2CC2)c1: NC(=O)c1cccc(C(=O)[CH-]C2CC2)c1 | 212.9
C=CC(OC(=O)[CH]C(=C)C)C(F)F: C=CC(OC(=O)[CH-]C(=C)C)C(F)F | 206.9